Isomers of C8H14O2 (calculated, gas phase, 298.15 K, from a machine-learned potential, ±0.5 kcal/mol)

{"isomer": "C=CCC(=O)OCC(C)C", "relative_enthalpy_kcal_per_mol": 0.0}
{"isomer": "COC[C@@H]1O[C@H]1C1CCC1", "relative_enthalpy_kcal_per_mol": 52.3}